## Calculated vibrations (gas phase, harmonic)

### CC(C)[C@H](C)OO, C5H12O2

Frequencies (harmonic, cm-1): 53, 144, 187, 192, 227, 248, 257, 285, 292, 368, 445, 534, 574, 780, 863, 915, 937, 948, 975, 1024, 1041, 1148, 1168, 1195, 1230, 1334, 1350, 1369, 1383, 1392, 1408, 1422, 1429, 1494, 1495, 1498, 1515, 1516, 1522, 3016, 3031, 3036, 3058, 3062, 3103, 3108, 3113, 3125, 3139, 3142, 3794
Zero-point energy: 105.6 kcal/mol
Entropy at 298.15 K (vibrations below 60 cm^-1 counted as 60): 385.3 J/(mol K)
Rotational constants (GHz): 3.272, 1.914, 1.658

### c1nnc2snc(C[C@]34CCNCC[C@H]3N4)c2n1, C11H14N6S

Frequencies (harmonic, cm-1): 31, 54, 56, 109, 144, 164, 199, 212, 256, 284, 314, 329, 345, 404, 410, 412, 419, 462, 513, 534, 545, 552, 582, 614, 683, 732, 734, 747, 769, 789, 824, 854, 871, 884, 909, 937, 960, 971, 987, 998, 1020, 1046, 1065, 1073, 1091, 1119, 1124, 1142, 1164, 1193, 1195, 1218, 1223, 1259, 1281, 1289, 1300, 1333, 1340, 1358, 1373, 1380, 1396, 1403, 1418, 1454, 1470, 1478, 1482, 1485, 1496, 1500, 1503, 1518, 1547, 1574, 3022, 3025, 3032, 3036, 3047, 3079, 3081, 3086, 3093, 3107, 3119, 3218, 3489, 3518
Zero-point energy: 161.3 kcal/mol
Entropy at 298.15 K (vibrations below 60 cm^-1 counted as 60): 505.5 J/(mol K)
Rotational constants (GHz): 0.872, 0.227, 0.191

### Cc1ccc2c([N+](=O)[O-])c(S(N)(=O)=O)[nH]c2c1, C9H9N3O4S

Frequencies (harmonic, cm-1): 50, 63, 78, 99, 108, 138, 164, 195, 240, 253, 288, 313, 320, 344, 375, 400, 437, 441, 472, 508, 543, 582, 587, 597, 605, 665, 668, 689, 753, 769, 784, 829, 840, 867, 899, 920, 957, 987, 1027, 1065, 1092, 1106, 1162, 1177, 1205, 1239, 1262, 1324, 1348, 1381, 1414, 1420, 1429, 1440, 1475, 1492, 1501, 1539, 1555, 1572, 1594, 1622, 1678, 3042, 3108, 3131, 3181, 3187, 3235, 3517, 3626, 3645
Zero-point energy: 118.1 kcal/mol
Entropy at 298.15 K (vibrations below 60 cm^-1 counted as 60): 511.9 J/(mol K)
Rotational constants (GHz): 0.825, 0.295, 0.228

### C#Cc1ccc(S)cc1, C8H6S

Frequencies (harmonic, cm-1): 84, 120, 133, 222, 274, 353, 405, 417, 520, 532, 597, 618, 649, 664, 722, 795, 834, 843, 938, 965, 981, 1036, 1125, 1131, 1201, 1228, 1292, 1334, 1434, 1529, 1597, 1645, 2165, 2719, 3186, 3186, 3206, 3208, 3464
Zero-point energy: 67.7 kcal/mol
Entropy at 298.15 K (vibrations below 60 cm^-1 counted as 60): 378.7 J/(mol K)
Rotational constants (GHz): 5.628, 0.700, 0.622

### NC[C@H](CF)[C@@H]1CO1, C5H10FNO

Frequencies (harmonic, cm-1): 68, 74, 120, 169, 227, 252, 285, 327, 436, 505, 641, 803, 855, 866, 890, 950, 962, 984, 1069, 1083, 1106, 1158, 1162, 1173, 1190, 1206, 1253, 1288, 1298, 1344, 1374, 1408, 1436, 1467, 1512, 1525, 1536, 1668, 3011, 3052, 3075, 3084, 3110, 3132, 3136, 3206, 3511, 3594
Zero-point energy: 96.6 kcal/mol
Entropy at 298.15 K (vibrations below 60 cm^-1 counted as 60): 387.4 J/(mol K)
Rotational constants (GHz): 2.948, 1.426, 1.084

### CC(C)(C)c1ccc(OC(F)(F)F)o1, C9H11F3O2

Frequencies (harmonic, cm-1): 22, 42, 51, 96, 131, 160, 226, 268, 284, 288, 297, 323, 348, 367, 386, 435, 460, 531, 549, 595, 623, 637, 694, 718, 784, 805, 839, 851, 910, 950, 960, 966, 968, 1019, 1032, 1056, 1056, 1155, 1228, 1233, 1248, 1251, 1267, 1294, 1311, 1322, 1391, 1400, 1407, 1430, 1485, 1494, 1496, 1509, 1510, 1526, 1614, 1668, 3033, 3033, 3037, 3109, 3112, 3114, 3117, 3122, 3125, 3267, 3283
Zero-point energy: 120.5 kcal/mol
Entropy at 298.15 K (vibrations below 60 cm^-1 counted as 60): 482.6 J/(mol K)
Rotational constants (GHz): 1.598, 0.358, 0.334